Geometry, calculated (gas phase, Å, at the energy minimum)

c1coc(CSCc2ccncc2)c1, C11H11NOS:

25
c1coc(CSCc2ccncc2)c1
C 0.933 -0.178 -3.343
C 0.166 0.841 -3.797
O -0.870 1.079 -2.948
C -0.757 0.186 -1.927
C -1.769 0.249 -0.851
S -1.684 1.759 0.157
C -0.001 1.592 0.797
C 0.225 0.359 1.625
C -0.624 0.007 2.672
C -0.353 -1.140 3.405
N 0.684 -1.951 3.169
C 1.492 -1.608 2.165
C 1.307 -0.478 1.374
C 0.330 -0.606 -2.116
H 1.811 -0.576 -3.819
H 0.213 1.471 -4.666
H -2.778 0.250 -1.264
H -1.661 -0.622 -0.208
H 0.704 1.623 -0.033
H 0.150 2.489 1.398
H -1.492 0.610 2.901
H -1.000 -1.427 4.223
H 2.327 -2.270 1.979
H 1.997 -0.258 0.571
H 0.650 -1.400 -1.464

Rotational constants (GHz): 1.136, 0.399, 0.326

BrCSSCBr, C2H4Br2S2:

10
BrCSSCBr
Br 1.748 1.521 2.197
C 0.855 -0.101 1.615
S -0.894 0.102 1.271
S -0.900 1.198 -0.436
C -0.956 -0.063 -1.704
Br 0.730 -0.991 -2.023
H 1.385 -0.456 0.740
H 0.927 -0.814 2.432
H -1.215 0.434 -2.635
H -1.680 -0.829 -1.455

Rotational constants (GHz): 1.599, 0.433, 0.379

BrCSSCCc1ccccc1, C9H11BrS2:

23
BrCSSCCc1ccccc1
Br -0.212 3.123 -1.723
C 0.257 1.277 -2.117
S 2.017 0.950 -2.151
S 2.605 1.107 -0.216
C 2.442 -0.584 0.453
C 1.355 -0.714 1.519
C -0.034 -0.510 0.984
C -0.727 0.676 1.218
C -2.000 0.873 0.690
C -2.594 -0.117 -0.083
C -1.911 -1.307 -0.323
C -0.642 -1.500 0.209
H -0.254 0.667 -1.381
H -0.110 1.071 -3.119
H 2.253 -1.243 -0.393
H 3.414 -0.836 0.874
H 1.551 -0.002 2.322
H 1.436 -1.714 1.953
H -0.261 1.456 1.805
H -2.517 1.804 0.872
H -3.581 0.035 -0.496
H -2.369 -2.083 -0.920
H -0.117 -2.429 0.022

Rotational constants (GHz): 0.622, 0.481, 0.329

C#CCCSSCC(=O)O, C6H8O2S2:

18
C#CCCSSCC(=O)O
C 1.409 -1.740 -3.295
C 1.200 -0.772 -2.608
C 0.904 0.392 -1.777
C -0.560 0.400 -1.354
S -1.027 1.879 -0.409
S 0.282 1.962 1.140
C -0.530 1.007 2.432
C -0.433 -0.491 2.271
O 0.084 -1.086 1.366
O -1.025 -1.107 3.314
H 1.606 -2.593 -3.896
H 1.137 1.307 -2.323
H 1.530 0.371 -0.884
H -0.796 -0.494 -0.785
H -1.212 0.448 -2.228
H -0.057 1.283 3.375
H -1.580 1.288 2.501
H -0.933 -2.055 3.160

Rotational constants (GHz): 1.290, 0.614, 0.468

C#CCCSSCC(C)=O, C7H10OS2:

20
C#CCCSSCC(C)=O
C 0.961 0.064 -3.752
C 0.073 0.180 -2.944
C -0.970 0.355 -1.936
C -0.535 1.349 -0.865
S -1.775 1.571 0.441
S -1.901 -0.261 1.307
C -0.610 -0.213 2.591
C 0.770 -0.174 1.975
C 1.267 -1.437 1.323
O 1.424 0.846 2.001
H 1.733 -0.044 -4.472
H -1.890 0.700 -2.407
H -1.188 -0.607 -1.468
H -0.418 2.347 -1.291
H 0.416 1.067 -0.420
H -0.761 -1.134 3.157
H -0.760 0.654 3.227
H 1.505 -2.164 2.100
H 2.160 -1.226 0.744
H 0.497 -1.873 0.688

Rotational constants (GHz): 1.205, 0.665, 0.524

C#CCCSSCCC#C, C8H10S2:

20
C#CCCSSCCC#C
C -1.321 2.734 2.345
C -0.383 2.088 1.949
C 0.727 1.266 1.473
C 0.380 -0.216 1.549
S 1.716 -1.294 0.950
S 2.053 -0.655 -0.949
C 0.961 -1.693 -1.960
C -0.516 -1.630 -1.586
C -1.066 -0.277 -1.612
C -1.502 0.846 -1.604
H -2.139 3.313 2.694
H 0.951 1.524 0.437
H 1.622 1.468 2.063
H -0.538 -0.414 1.001
H 0.238 -0.529 2.584
H 1.119 -1.321 -2.974
H 1.309 -2.723 -1.910
H -0.644 -2.054 -0.589
H -1.077 -2.267 -2.273
H -1.890 1.834 -1.588

Rotational constants (GHz): 1.258, 0.723, 0.529